**Conformers of O=C(C[N+](=O)[O-])NCF (calculated, gas phase, atoms numbered as in the SMILES, hydrogens last, ±0.4 kJ/mol)**

conformer: shape, energy above the lowest (kJ/mol)
- 1: O1-C2-C3-N4 150°; C2-C3-N4-O5 -114°; O1-C2-N7-C8 6°; C2-N7-C8-F9 89°; hydrogen bond N7-H···O6 2.06 Å, 0.0
- 2: O1-C2-C3-N4 -89°; C2-C3-N4-O5 131°; O1-C2-N7-C8 -178°; C2-N7-C8-F9 78°, 14.7
- 3: O1-C2-C3-N4 -2°; C2-C3-N4-O5 -89°; O1-C2-N7-C8 -168°; C2-N7-C8-F9 73°, 17.5